## Calculated acidities (gas phase, 298.15 K, machine-learned potential, ±2 kJ/mol)

### CC(C)(C)c1cnccc1C(=O)O

| ion formed | atom | deprotonation enthalpy (kJ/mol) |
| --- | --- | --- |
| CC(C)(C)c1cnccc1C(=O)[O-] | O | 1382.6 |

### C=CC(O)S(C)(=O)=O

| ion formed | atom | deprotonation enthalpy (kJ/mol) |
| --- | --- | --- |
| C=CC([O-])S(C)(=O)=O | O | 1449.1 |
| C=C[C-](O)S(C)(=O)=O | C | 1494.3 |
| C=CC(O)S([CH2-])(=O)=O | C | 1506.9 |

### C#CC(OCO)(c1cccnn1)C1CCCC1

| ion formed | atom | deprotonation enthalpy (kJ/mol) |
| --- | --- | --- |
| C#CC(OC[O-])(c1cccnn1)C1CCCC1 | O | 1491.1 |
| [C-]#CC(OCO)(c1cccnn1)C1CCCC1 | C | 1510.2 |

### O=C(O)C(=O)CC(F)(F)F

| ion formed | atom | deprotonation enthalpy (kJ/mol) |
| --- | --- | --- |
| O=C(O)C(=O)[CH-]C(F)(F)F | C | 1360.3 |
| O=C([O-])C(=O)CC(F)(F)F | O | 1367.0 |